Torsional energies, computed (isolated molecules, the rest relaxed at each angle, atoms numbered as in the SMILES, hydrogens last, from a machine-learned potential, ±0.4 kJ/mol)

**C/N=C/CS**

N2-C3-C4-S5 angle (degrees),energy (kJ/mol)
0,4.4
30,6.7
60,8.6
90,2.8
120,0.0
150,4.7
180,10.5
210,4.7
240,0.0
270,2.8
300,8.6
330,6.7

**CN(C)c1cccc(CCl)c1**

C7-C8-C9-Cl10 angle (degrees),energy (kJ/mol)
0,6.0
30,4.3
60,1.6
90,0.0
120,0.6
150,2.4
180,4.0
210,2.4
240,0.6
270,0.0
300,1.6
330,4.3

**CC(C)(C)CC#Cc1ccco1**

C1-C2-C5-C6 angle (degrees),energy (kJ/mol)
0,21.5
30,10.2
60,0.0
90,9.6
120,21.5
150,10.2
180,0.0
210,10.2
240,21.5
270,9.6
300,0.0
330,10.2

**O=c1cc(OC(F)(F)F)[nH]c(=O)[nH]1**

C3-C4-O5-C6 angle (degrees),energy (kJ/mol)
0,0.0
30,1.8
60,4.5
90,6.2
120,7.1
150,10.1
180,13.8
210,10.1
240,7.1
270,6.2
300,4.5
330,1.8

**[SiH3]c1cc(-c2cccs2)[nH]n1**

C3-C4-C5-C6 angle (degrees),energy (kJ/mol)
0,1.3
30,0.2
60,3.3
90,7.0
120,3.1
150,0.0
180,1.0
210,0.0
240,3.1
270,7.0
300,3.3
330,0.2

**C[C@@H](N)c1ccc(Cl)cc1**

C1-C2-C4-C5 angle (degrees),energy (kJ/mol)
0,4.9
30,8.0
60,2.4
90,0.2
120,0.1
150,1.9
180,4.9
210,7.9
240,2.4
270,0.3
300,0.1
330,2.0